## Conformers (computed, isolated molecules, atoms numbered as in the SMILES, hydrogens last, ±0.4 kJ/mol)

### C[C@@H]1N[C@@H]2[C@@H](S1)[C@@H](C#N)CC[C@H]2C(=O)O

conformer  shape                                                                                                                                                        ΔE (kJ/mol)
1          C11-C12-C13-O14 -31°; C12-C13-O15-H29 -2°; N3 on C4 equatorial; S6 on C5 equatorial; C8 on C7 axial; C13 on C12 equatorial; hydrogen bond O15-H···N3 1.82 Å  0.0
2          C11-C12-C13-O14 118°; C12-C13-O15-H29 180°; N3 on C4 equatorial; S6 on C5 equatorial; C8 on C7 axial; C13 on C12 equatorial                                  3.6
3          C11-C12-C13-O14 -8°; C12-C13-O15-H29 -9°; N3 on C4 equatorial; S6 on C5 equatorial; C8 on C7 axial; C13 on C12 equatorial; hydrogen bond O15-H···N3 1.87 Å   9.4
4          C11-C12-C13-O14 -66°; C12-C13-O15-H29 -178°; N3 on C4 equatorial; S6 on C5 equatorial; C8 on C7 axial; C13 on C12 equatorial                                 10.2
5          C11-C12-C13-O14 112°; C12-C13-O15-H29 -2°; N3 on C4 equatorial; S6 on C5 equatorial; C8 on C7 axial; C13 on C12 equatorial                                   26.2

### C[C@@H]1N[C@@H]2[C@@H](S1)[C@H](C#N)CC[C@@H]2C(=O)O

conformer  shape                                                                                                                                                          ΔE (kJ/mol)
1          C11-C12-C13-O14 -128°; C12-C13-O15-H29 178°; N3 on C4 equatorial; S6 on C5 equatorial; C8 on C7 equatorial; C13 on C12 axial; hydrogen bond N3-H···O14 2.22 Å  0.0
2          C11-C12-C13-O14 -45°; C12-C13-O15-H29 178°; N3 on C4 equatorial; S6 on C5 equatorial; C8 on C7 equatorial; C13 on C12 axial                                    16.5
3          C11-C12-C13-O14 -98°; C12-C13-O15-H29 -176°; hydrogen bond N3-H···O14 2.14 Å                                                                                   20.4
4          C11-C12-C13-O14 128°; C12-C13-O15-H29 -179°; N3 on C4 equatorial; S6 on C5 equatorial; C8 on C7 equatorial; C13 on C12 axial                                   21.8

### C[C@@H]1N[C@H]2[C@@H](S1)[C@H](C#N)CC[C@@H]2C(=O)O

conformer  shape                                                                                                                     ΔE (kJ/mol)
1          C11-C12-C13-O14 -119°; C12-C13-O15-H29 180°; N3 on C4 axial; S6 on C5 equatorial; C8 on C7 equatorial; C13 on C12 axial   0.0
2          C11-C12-C13-O14 11°; C12-C13-O15-H29 -177°; N3 on C4 axial; S6 on C5 equatorial; C8 on C7 equatorial; C13 on C12 axial    2.6
3          C11-C12-C13-O14 -111°; C12-C13-O15-H29 -179°; N3 on C4 axial; S6 on C5 equatorial; C8 on C7 equatorial; C13 on C12 axial  6.1
4          C11-C12-C13-O14 105°; C12-C13-O15-H29 179°; N3 on C4 equatorial; S6 on C5 axial; C8 on C7 axial; C13 on C12 equatorial    7.7